## Enthalpies of isomers, computed (isolated molecules, 298.15 K)

### C14H22O2 (±0.3 kcal/mol)

isomer,ΔH relative to the lowest isomer listed (kcal/mol)
CO[C@@]12CCCO[C@H]1CC[C@@H]2/C=C/C1CC1,3.4
CO[C@@]12CCCO[C@@H]1CC[C@@H]2/C=C/C1CC1,2.4
CO[C@@]12CCCO[C@@H]1CC[C@@H]2/C=C\C1CC1,1.7
CO[C@@]12CCCO[C@@H]1CC[C@H]2/C=C/C1CC1,0.0

### C13H11N (±0.2 kcal/mol)

isomer,ΔH relative to the lowest isomer listed (kcal/mol)
C#C/C=C/C=C\C=C/c1ccncc1,4.2
C#C/C=C/C=C/C=C\c1ccncc1,2.5
C#C/C=C/C=C\C=C\c1ccncc1,1.5
C#C/C=C/C=C/C=C/c1ccncc1,0.0

### C5H11N3O4 (±0.5 kcal/mol)

isomer,ΔH relative to the lowest isomer listed (kcal/mol)
NC[C@@H](CC[N+](=O)[O-])C[N+](=O)[O-],62.6
CN(C)[C@@H](N)C(=O)OC[N+](=O)[O-],15.6
CN(C)COC(=O)[C@@H](N)[N+](=O)[O-],8.4
CN(C)CNC(=O)OC[N+](=O)[O-],3.4
CC(=O)NC[C@@H](O)CN[N+](=O)[O-],1.0
CN(C)COC(=O)NC[N+](=O)[O-],0.0

### C12H9N9OS2 (±0.3 kcal/mol)

isomer,ΔH relative to the lowest isomer listed (kcal/mol)
Oc1cc[nH]c1/C=N\C[C@@H](c1nnns1)c1nncc2snnc12,6.2
Oc1cc[nH]c1/C=N/C[C@@H](c1nnns1)c1nncc2snnc12,0.0